Geometry (computed, gas phase, Å, at the energy minimum)

21
C6H13NO
H 0.8704 -1.9265 0.9356
H -1.8469 1.7836 0.2863
H -0.1094 -4.1244 0.6424
C 0.5301 -2.2356 -0.0468
H -0.5352 2.6419 -0.5363
H -1.2454 -0.3201 -1.0444
H -0.6948 3.7371 1.4782
H -0.2381 0.1278 1.1276
O 1.4185 1.0783 0.3528
H -0.0186 0.6569 -1.8550
H 1.7368 -0.9122 -1.1897
N -0.3963 2.7745 1.5328
C 0.6997 -1.2480 -1.1585
C 0.0426 0.7552 0.2695
H -0.8286 2.3753 2.3552
C -0.1966 -0.0153 -1.0121
H 1.4657 1.7997 0.9927
H -0.3475 -3.7937 -1.1603
H 0.4798 -1.7368 -2.1089
C -0.0051 -3.4473 -0.1933
C -0.7812 2.0298 0.3323
SMILES: C=CCC[C@@H](O)CN

28
C10H14N2O2
H 4.2875 3.5684 -0.2550
H -2.1740 -0.3476 -1.2286
H 1.5180 -1.0452 1.7489
H -4.2795 -1.4879 -1.7513
H 1.4015 3.9088 -0.5590
H -4.8963 -3.5886 -0.6026
H 2.5218 5.0499 -0.8447
C -2.4223 -1.2620 -0.7129
H 0.1003 -0.1997 -1.1029
C -3.6197 -1.9143 -1.0088
H -1.2331 -3.3936 1.6320
N 2.3171 4.2364 -0.2814
C -3.1050 -3.6273 0.5896
H 3.3490 2.8575 -1.5688
C -1.5717 -1.8079 0.2421
H -0.7191 0.7334 0.1622
C 3.0140 1.9928 0.3428
C 1.3416 0.3504 0.5350
O 1.7467 1.4702 -0.0863
O -0.3778 -1.2591 0.6109
C 0.0059 -0.0638 -0.0224
H 2.9447 2.2709 1.3930
C -1.9132 -2.9927 0.8946
H 3.7726 1.2194 0.2312
C -3.9672 -3.0915 -0.3660
H -3.3643 -4.5444 1.0992
C 3.3021 3.1883 -0.5249
N 2.0202 -0.2208 1.4340
SMILES: N=C(COc1ccccc1)OCCN